Calculated heats of reaction (isolated molecules, 298.15 K, ±2 kJ/mol)

{"reaction": "CC#CC(F)CCC = C=CCC(F)C#CC + [H][H] (hydrogen)", "type": "reverse of the hydrogenation of the C=C bond", "heat_of_reaction_kj_per_mol": 127.5, "delta_g_kj_per_mol": 91.5}
{"reaction": "C=CCC(F)C=CC = C=CCC(F)C#CC + [H][H] (hydrogen)", "type": "reverse of the hydrogenation of the C#C bond to C=C", "heat_of_reaction_kj_per_mol": 173.2, "delta_g_kj_per_mol": 132.9}
{"reaction": "CC#CC(F)CCCCl = C=CCC(F)C#CC + Cl (hydrogen chloride)", "type": "reverse of the addition of hydrogen chloride to the C=C bond", "heat_of_reaction_kj_per_mol": 64.2, "delta_g_kj_per_mol": 18.3}
{"reaction": "CC#CC(F)CC(C)Br = C=CCC(F)C#CC + Br (hydrogen bromide)", "type": "reverse of the addition of hydrogen bromide to the C=C bond", "heat_of_reaction_kj_per_mol": 84.3, "delta_g_kj_per_mol": 37.5}
{"reaction": "CC#CC(F)CC1CC=CCC1 = C=CCC(F)C#CC + C=CC=C (1,3-butadiene)", "type": "reverse of the Diels-Alder reaction with 1,3-butadiene", "heat_of_reaction_kj_per_mol": 166.0, "delta_g_kj_per_mol": 103.0}
{"reaction": "C=CC(Cl)C(F)C#CC + Cl (hydrogen chloride) = C=CCC(F)C#CC + ClCl (chlorine)", "type": "reverse of the chlorination of a saturated carbon", "heat_of_reaction_kj_per_mol": 117.2, "delta_g_kj_per_mol": 114.2}
{"reaction": "CC#CC(F)CC(C)Cl = C=CCC(F)C#CC + Cl (hydrogen chloride)", "type": "reverse of the addition of hydrogen chloride to the C=C bond", "heat_of_reaction_kj_per_mol": 76.7, "delta_g_kj_per_mol": 30.5}
{"reaction": "CC#CC(F)CCCO = C=CCC(F)C#CC + O (water)", "type": "reverse of the addition of water to the C=C bond", "heat_of_reaction_kj_per_mol": 38.8, "delta_g_kj_per_mol": -11.7}
{"reaction": "Nc1cnc(N)c([N+](=O)[O-])n1 + O (water) = Nc1cnc(N)cn1 + O[N+](=O)[O-] (nitric acid)", "type": "reverse of the nitration of the aromatic ring with nitric acid", "heat_of_reaction_kj_per_mol": 127.8, "delta_g_kj_per_mol": 121.6}
{"reaction": "Nc1cnc(N)c(Cl)n1 + Cl (hydrogen chloride) = Nc1cnc(N)cn1 + ClCl (chlorine)", "type": "reverse of the chlorination of the aromatic ring", "heat_of_reaction_kj_per_mol": 133.2, "delta_g_kj_per_mol": 130.5}
{"reaction": "CC(CN=C=S)=NO + O (water) = CC(=O)CN=C=S + NO (hydroxylamine)", "type": "reverse of the oxime formation", "heat_of_reaction_kj_per_mol": 48.1, "delta_g_kj_per_mol": 41.1}
{"reaction": "CN=C(C)CN=C=S + O (water) = CC(=O)CN=C=S + CN (methylamine)", "type": "reverse of the imine formation with methylamine", "heat_of_reaction_kj_per_mol": 6.3, "delta_g_kj_per_mol": 1.4}
{"reaction": "CC(O)(O)CN=C=S = CC(=O)CN=C=S + O (water)", "type": "reverse of the hydration of the carbonyl group", "heat_of_reaction_kj_per_mol": 32.0, "delta_g_kj_per_mol": -20.2}
{"reaction": "O=C(CCl)CN=C=S + Cl (hydrogen chloride) = CC(=O)CN=C=S + ClCl (chlorine)", "type": "reverse of the chlorination of a saturated carbon", "heat_of_reaction_kj_per_mol": 101.2, "delta_g_kj_per_mol": 96.5}
{"reaction": "CC=O (acetaldehyde) + CCN=C=S = CC(=O)CN=C=S + C (methane)", "type": "reverse of the exchange of groups with methane", "heat_of_reaction_kj_per_mol": -28.7, "delta_g_kj_per_mol": -20.8}
{"reaction": "CC(=O)C(Cl)N=C=S + Cl (hydrogen chloride) = CC(=O)CN=C=S + ClCl (chlorine)", "type": "reverse of the chlorination of a saturated carbon", "heat_of_reaction_kj_per_mol": 109.9, "delta_g_kj_per_mol": 105.3}
{"reaction": "CC(O)CN=C=S = CC(=O)CN=C=S + [H][H] (hydrogen)", "type": "reverse of the hydrogenation of the C=O bond", "heat_of_reaction_kj_per_mol": 68.3, "delta_g_kj_per_mol": 29.2}
{"reaction": "CC(O)(C#N)CN=C=S = CC(=O)CN=C=S + C#N (hydrogen cyanide)", "type": "reverse of the addition of hydrogen cyanide to the carbonyl group", "heat_of_reaction_kj_per_mol": 47.7, "delta_g_kj_per_mol": -2.8}
{"reaction": "COC(=O)C1CSC(F)S1 + O (water) = O=C(O)C1CSC(F)S1 + CO (methanol)", "type": "reverse of the esterification with methanol", "heat_of_reaction_kj_per_mol": 21.8, "delta_g_kj_per_mol": 17.0}
{"reaction": "FC1SCCS1 + O=C=O (carbon dioxide) = O=C(O)C1CSC(F)S1", "type": "reverse of the loss of carbon dioxide", "heat_of_reaction_kj_per_mol": 36.5, "delta_g_kj_per_mol": 81.2}
{"reaction": "O=C(O)C1SC(F)SC1Cl + Cl (hydrogen chloride) = O=C(O)C1CSC(F)S1 + ClCl (chlorine)", "type": "reverse of the chlorination of a saturated carbon", "heat_of_reaction_kj_per_mol": 107.6, "delta_g_kj_per_mol": 105.0}
{"reaction": "O=C(O)C1CSC(F)S1=O + O (water) = O=C(O)C1CSC(F)S1 + OO (hydrogen peroxide)", "type": "reverse of the oxidation of the sulfur atom with hydrogen peroxide", "heat_of_reaction_kj_per_mol": 200.3, "delta_g_kj_per_mol": 195.0}
{"reaction": "CC1CSC(F)S1 + O=CO (formic acid) = O=C(O)C1CSC(F)S1 + C (methane)", "type": "reverse of the exchange of groups with methane", "heat_of_reaction_kj_per_mol": -22.7, "delta_g_kj_per_mol": -15.2}
{"reaction": "O=C(O)C1CSC(F)(Cl)S1 + Cl (hydrogen chloride) = O=C(O)C1CSC(F)S1 + ClCl (chlorine)", "type": "reverse of the chlorination of a saturated carbon", "heat_of_reaction_kj_per_mol": 101.9, "delta_g_kj_per_mol": 99.0}
{"reaction": "O=C(O)C1CS(=O)C(F)S1 + O (water) = O=C(O)C1CSC(F)S1 + OO (hydrogen peroxide)", "type": "reverse of the oxidation of the sulfur atom with hydrogen peroxide", "heat_of_reaction_kj_per_mol": 204.5, "delta_g_kj_per_mol": 198.9}
{"reaction": "CNC(=O)C1CSC(F)S1 + O (water) = O=C(O)C1CSC(F)S1 + CN (methylamine)", "type": "reverse of the condensation of the acid with methylamine", "heat_of_reaction_kj_per_mol": 43.0, "delta_g_kj_per_mol": 39.2}
{"reaction": "CC(N)=O (acetamide) + CC[SiH3] = NC(=O)CC[SiH3] + C (methane)", "type": "reverse of the exchange of groups with methane", "heat_of_reaction_kj_per_mol": -13.8, "delta_g_kj_per_mol": 1.1}
{"reaction": "N (ammonia) + O=C(O)CC[SiH3] = NC(=O)CC[SiH3] + O (water)", "type": "reverse of the hydrolysis of the C(=O)-N bond", "heat_of_reaction_kj_per_mol": -3.0, "delta_g_kj_per_mol": -1.1}
{"reaction": "CCC[SiH3] + NC=O (formamide) = NC(=O)CC[SiH3] + C (methane)", "type": "reverse of the exchange of groups with methane", "heat_of_reaction_kj_per_mol": -37.2, "delta_g_kj_per_mol": -26.1}
{"reaction": "NC(=O)C(Cl)C[SiH3] + Cl (hydrogen chloride) = NC(=O)CC[SiH3] + ClCl (chlorine)", "type": "reverse of the chlorination of a saturated carbon", "heat_of_reaction_kj_per_mol": 125.7, "delta_g_kj_per_mol": 121.4}
{"reaction": "NC(=O)CC([SiH3])Cl + Cl (hydrogen chloride) = NC(=O)CC[SiH3] + ClCl (chlorine)", "type": "reverse of the chlorination of a saturated carbon", "heat_of_reaction_kj_per_mol": 115.6, "delta_g_kj_per_mol": 114.7}
{"reaction": "CC1COO1 + CN (methylamine) = NCC1COO1 + C (methane)", "type": "reverse of the exchange of groups with methane", "heat_of_reaction_kj_per_mol": -21.6, "delta_g_kj_per_mol": -14.0}
{"reaction": "NCC1(Cl)COO1 + Cl (hydrogen chloride) = NCC1COO1 + ClCl (chlorine)", "type": "reverse of the chlorination of a saturated carbon", "heat_of_reaction_kj_per_mol": 140.3, "delta_g_kj_per_mol": 136.7}
{"reaction": "NC(Cl)C1COO1 + Cl (hydrogen chloride) = NCC1COO1 + ClCl (chlorine)", "type": "reverse of the chlorination of a saturated carbon", "heat_of_reaction_kj_per_mol": 140.8, "delta_g_kj_per_mol": 138.5}
{"reaction": "NCN1CCCC1Br = NCN1C=CCC1 + Br (hydrogen bromide)", "type": "reverse of the addition of hydrogen bromide to the C=C bond", "heat_of_reaction_kj_per_mol": 85.5, "delta_g_kj_per_mol": 42.4}
{"reaction": "NC(Cl)N1C=CCC1 + Cl (hydrogen chloride) = NCN1C=CCC1 + ClCl (chlorine)", "type": "reverse of the chlorination of a saturated carbon", "heat_of_reaction_kj_per_mol": 154.3, "delta_g_kj_per_mol": 153.0}
{"reaction": "NCN1CCCC1 = NCN1C=CCC1 + [H][H] (hydrogen)", "type": "reverse of the hydrogenation of the C=C bond", "heat_of_reaction_kj_per_mol": 102.9, "delta_g_kj_per_mol": 67.3}
{"reaction": "NCN1CCC(Br)C1Br = NCN1C=CCC1 + BrBr (bromine)", "type": "reverse of the addition of bromine to the C=C bond", "heat_of_reaction_kj_per_mol": 138.2, "delta_g_kj_per_mol": 93.4}
{"reaction": "NCN1CCC(Cl)C1 = NCN1C=CCC1 + Cl (hydrogen chloride)", "type": "reverse of the addition of hydrogen chloride to the C=C bond", "heat_of_reaction_kj_per_mol": 45.3, "delta_g_kj_per_mol": 1.3}
{"reaction": "NCN1CCC(O)C1 = NCN1C=CCC1 + O (water)", "type": "reverse of the addition of water to the C=C bond", "heat_of_reaction_kj_per_mol": 30.7, "delta_g_kj_per_mol": -19.5}
{"reaction": "NCN1CCCC1Cl = NCN1C=CCC1 + Cl (hydrogen chloride)", "type": "reverse of the addition of hydrogen chloride to the C=C bond", "heat_of_reaction_kj_per_mol": 74.1, "delta_g_kj_per_mol": 31.0}
{"reaction": "NCN1CCCC1O = NCN1C=CCC1 + O (water)", "type": "reverse of the addition of water to the C=C bond", "heat_of_reaction_kj_per_mol": 53.1, "delta_g_kj_per_mol": 5.1}
{"reaction": "CC(Cl)Cc1ccsn1 + Cl (hydrogen chloride) = CCCc1ccsn1 + ClCl (chlorine)", "type": "reverse of the chlorination of a saturated carbon", "heat_of_reaction_kj_per_mol": 133.1, "delta_g_kj_per_mol": 129.8}
{"reaction": "CCCc1cc(Cl)sn1 + Cl (hydrogen chloride) = CCCc1ccsn1 + ClCl (chlorine)", "type": "reverse of the chlorination of the aromatic ring", "heat_of_reaction_kj_per_mol": 105.9, "delta_g_kj_per_mol": 103.8}
{"reaction": "CCCc1nscc1[N+](=O)[O-] + O (water) = CCCc1ccsn1 + O[N+](=O)[O-] (nitric acid)", "type": "reverse of the nitration of the aromatic ring with nitric acid", "heat_of_reaction_kj_per_mol": 111.3, "delta_g_kj_per_mol": 104.6}
{"reaction": "CC (ethane) + CCc1ccsn1 = CCCc1ccsn1 + C (methane)", "type": "reverse of the exchange of groups with methane", "heat_of_reaction_kj_per_mol": -12.7, "delta_g_kj_per_mol": -8.6}
{"reaction": "CCCc1cc([N+](=O)[O-])sn1 + O (water) = CCCc1ccsn1 + O[N+](=O)[O-] (nitric acid)", "type": "reverse of the nitration of the aromatic ring with nitric acid", "heat_of_reaction_kj_per_mol": 98.9, "delta_g_kj_per_mol": 93.4}
{"reaction": "CCCc1nscc1Cl + Cl (hydrogen chloride) = CCCc1ccsn1 + ClCl (chlorine)", "type": "reverse of the chlorination of the aromatic ring", "heat_of_reaction_kj_per_mol": 115.1, "delta_g_kj_per_mol": 113.2}
{"reaction": "CCC(Cl)c1ccsn1 + Cl (hydrogen chloride) = CCCc1ccsn1 + ClCl (chlorine)", "type": "reverse of the chlorination of a saturated carbon", "heat_of_reaction_kj_per_mol": 124.9, "delta_g_kj_per_mol": 122.1}